Computed conformers (isolated molecules, atoms numbered as in the SMILES, hydrogens last, ±0.1 kcal/mol):

C=C[C@@H](O/C=C\B(O)O)C(=O)OC:

conformer  shape                                                                                          relative energy (kcal/mol)
1          C1-C2-C3-O4 128°; C2-C3-O4-C5 -67°; C3-O4-C5-C6 170°; C5-C6-B7-O8 180°; C6-B7-O8-H20 180°      0.00
2          C1-C2-C3-O4 129°; C2-C3-O4-C5 -68°; C3-O4-C5-C6 166°; C5-C6-B7-O8 179°; C6-B7-O8-H20 180°      0.24
3          C1-C2-C3-O4 129°; C2-C3-O4-C5 -68°; C3-O4-C5-C6 173°; C5-C6-B7-O8 179°; C6-B7-O8-H20 180°      0.27
4          C1-C2-C3-O4 129°; C2-C3-O4-C5 -173°; C3-O4-C5-C6 -175°; C5-C6-B7-O8 -180°; C6-B7-O8-H20 -180°  0.73
5          C1-C2-C3-O4 127°; C2-C3-O4-C5 -175°; C3-O4-C5-C6 -167°; C5-C6-B7-O8 1°; C6-B7-O8-H20 0°        2.99

Fc1ccc(-c2ccnc(-c3cccs3)n2)cc1:

conformer  shape                                  relative energy (kcal/mol)
1          C4-C5-C6-C7 -161°; N9-C10-C11-C12 2°   0.00
2          C4-C5-C6-C7 23°; N9-C10-C11-C12 -179°  0.25